## Calculated proton affinities of Cc1cccc(CCC=O)c1 (gas phase, 298.15 K, ±2 kJ/mol)

| ion formed | atom | proton affinity (kJ/mol) |
| --- | --- | --- |
| Cc1cccc(CCC=[OH+])c1 | O | 834 |